## Computed isomers (isolated molecules, 298.15 K, ±1 kJ/mol)

### C11H16N6O

| isomer | enthalpy above the lowest of these (kJ/mol) |
| --- | --- |
| O=C(Nc1cncnn1)N[C@@]12CC[C@@H]1CCCN2 | 0 |
| O=C(Nc1cncnn1)N[C@@]12CC[C@H]1CCCN2 | 33 |

### C11H10O2S

| isomer | enthalpy above the lowest of these (kJ/mol) |
| --- | --- |
| C=C/C=C(/C(=O)C(C)=O)c1cccs1 | 0 |
| C=C/C=C(\C(=O)C(C)=O)c1cccs1 | 4 |

### C7H15NO

| isomer | enthalpy above the lowest of these (kJ/mol) |
| --- | --- |
| NC[C@@H]1CCC[C@H](O)C1 | 0 |
| NC[C@@H]1CCC[C@@H](O)C1 | 2 |